Geometry (computed, isolated molecules, Å, at the energy minimum):

COCCOC(=O)/C=C/C(C)C, C9H16O3:

28
COCCOC(=O)/C=C/C(C)C
C -1.310 1.850 0.738
O 1.065 -0.206 -0.944
H 3.616 -1.470 -2.636
C 2.394 -0.176 -1.475
H 3.984 -3.798 -2.082
H -3.233 2.669 0.847
C -2.681 1.860 1.338
H -2.050 3.153 2.973
C -3.449 0.563 1.140
H -2.946 -0.265 1.642
H -0.736 2.768 0.821
H -3.572 2.305 3.264
C -0.719 0.816 0.135
O 1.343 1.941 -0.340
C 2.692 -1.531 -2.047
C 3.071 -3.755 -1.479
H 1.882 -1.840 -2.718
H 3.182 -4.405 -0.617
C -2.579 2.213 2.824
H -3.550 0.311 0.085
H 2.232 -4.103 -2.089
H 3.097 0.072 -0.682
H 2.456 0.591 -2.246
C 0.657 0.949 -0.387
H -4.449 0.651 1.564
H -2.039 1.432 3.360
O 2.841 -2.452 -0.996
H -1.199 -0.143 0.006

Rotational constants (GHz): 1.902, 0.309, 0.281

CC(C)(C)c1cc(C2CCC2)[nH]n1, C11H18N2:

31
CC(C)(C)c1cc(C2CCC2)[nH]n1
C -0.411 2.618 0.111
N 1.774 -0.156 -0.862
C 0.194 1.287 -0.138
H -2.434 1.979 -0.383
C 0.940 -2.880 -1.756
C 2.049 -2.804 0.481
C -0.439 -2.927 0.324
H -1.330 -2.638 -0.234
C -0.908 2.968 1.537
H -0.548 -2.579 1.351
N 1.401 1.129 -0.724
H -3.061 3.648 1.373
C 0.823 -2.360 -0.321
H 2.014 1.853 -1.051
H -1.185 -0.265 0.593
H 2.121 -3.893 0.489
H 1.004 -3.970 -1.757
C -2.089 3.724 0.893
H -0.388 -4.015 0.339
H 0.261 3.401 -0.247
H -1.849 4.775 0.738
H 0.071 -2.586 -2.344
H -1.246 2.065 2.045
H -1.963 3.387 -1.354
C 0.764 -0.853 -0.343
H 2.957 -2.396 0.041
C -0.254 0.006 0.127
H 1.983 -2.456 1.512
C -1.851 2.899 -0.389
H 1.829 -2.475 -2.235
H -0.229 3.514 2.188

Rotational constants (GHz): 1.888, 0.390, 0.367

N#Cc1ccc(C/C(=N/O)c2cccs2)cc1, C13H10N2OS:

27
N#Cc1ccc(C/C(=N/O)c2cccs2)cc1
H 1.212 2.020 0.153
O 1.677 -0.097 -3.518
C 2.718 -1.820 0.876
N 1.050 0.871 -2.730
C -4.177 -0.358 2.060
C -1.614 0.271 -0.561
H -1.417 -0.000 -1.589
C 2.000 -0.658 0.519
H 2.911 -2.125 1.892
N -5.124 -0.757 2.593
C -3.004 0.138 1.400
S 2.671 -1.776 -1.683
C -2.115 0.965 2.087
H 0.216 2.477 -1.221
C -0.717 1.096 0.117
H -2.316 1.230 3.115
H 1.571 0.021 1.239
H -3.443 -0.851 -0.454
C -0.980 1.436 1.442
C 1.186 0.631 -1.472
C -2.751 -0.209 0.071
C 0.505 1.641 -0.585
H -0.291 2.076 1.978
C 3.137 -2.519 -0.224
C 1.884 -0.483 -0.846
H 3.701 -3.437 -0.246
H 1.510 0.218 -4.409

Rotational constants (GHz): 0.796, 0.232, 0.210

CC(=O)C/C=C/[C@@H]1C[C@@H]1CCl, C9H13ClO:

24
CC(=O)C/C=C/[C@@H]1C[C@@H]1CCl
H -0.651 -1.226 -4.239
H 0.765 -1.663 -1.690
H 0.860 -0.374 -3.964
Cl 2.291 2.069 0.851
C -0.807 0.220 2.731
C 0.494 0.954 2.550
H 1.044 1.216 3.442
H 0.888 -1.159 2.966
H -1.592 0.438 2.021
H 1.529 -1.234 0.514
C -0.259 -1.335 -1.499
C 0.524 -0.980 0.836
O -1.022 0.886 -1.947
C -0.466 -1.025 -0.055
H -0.910 -2.149 -1.836
H 0.305 2.936 1.748
H -1.147 0.026 3.736
C -0.223 -0.302 -3.850
C -0.553 -0.139 -2.390
H -0.590 0.550 -4.412
C 0.398 -0.527 2.238
H -1.473 -0.762 0.242
H -0.000 1.640 0.573
C 0.594 1.938 1.433

Rotational constants (GHz): 1.269, 0.560, 0.454

CC(=O)C/C=C/[C@@H]1C[C@H]1CCl, C9H13ClO:

24
CC(=O)C/C=C/[C@@H]1C[C@H]1CCl
H 3.409 -1.084 -2.580
H 1.710 -1.668 -0.792
C -1.596 1.345 2.542
C 1.481 -1.020 -1.628
C 0.322 -1.413 -2.495
O -2.059 2.443 2.758
Cl 3.478 0.745 -1.116
C -2.177 0.446 1.462
H 2.360 0.240 -3.117
C -0.644 -0.396 -0.333
C -0.404 0.811 3.289
H -0.203 -2.325 -2.252
H 0.378 -1.185 -3.549
H -2.164 -0.593 1.792
H 0.034 1.592 3.903
H 0.201 0.735 -1.979
C 2.660 -0.364 -2.264
C 0.188 -0.253 -1.537
H 0.333 0.420 2.588
H -1.358 1.571 -0.251
H -0.655 -1.379 0.132
C -1.365 0.588 0.208
H -3.206 0.761 1.293
H -0.722 -0.018 3.924

Rotational constants (GHz): 1.403, 0.390, 0.328